Calculated bond lengths and angles (gas phase, atoms numbered as in the SMILES, hydrogens last)

**C#C/C=C\O[C@@H](C=C)c1ccc(Cl)cc1**

bond,length (Å)
C1#C2,1.208
C2-C3,1.420
C3=C4,1.339
C4-O5,1.350
O5-C6,1.422
C6-C7,1.500
C7=C8,1.330
C6-C9,1.514
C9:C10,1.394
C10:C11,1.387
C11:C12,1.390
C12-Cl13,1.731
C12:C14,1.387
C14:C15,1.391
C15:C9,1.390

angle,value (degrees)
C1-C2-C3,179.2
C2-C3-C4,123.1
C3-C4-O5,121.6
C4-O5-C6,114.9
O5-C6-C7,108.1
O5-C6-C9,111.3
C7-C6-C9,111.0
C6-C7-C8,124.7
C6-C9-C10,120.0
C6-C9-C15,120.5
C10-C9-C15,119.4
C9-C10-C11,120.5
C10-C11-C12,119.2
C11-C12-Cl13,119.4

**COCSCSC**

bond,length (Å)
C1-O2,1.415
O2-C3,1.401
C3-S4,1.805
S4-C5,1.813
C5-S6,1.806
S6-C7,1.806

angle,value (degrees)
C1-O2-C3,113.2
O2-C3-S4,115.0
C3-S4-C5,99.2
S4-C5-S6,116.3
C5-S6-C7,99.9